## Computed reaction enthalpies from bond strengths (gas phase, 298.15 K, bond dissociation enthalpies in kJ/mol, ±2 kJ/mol)

CN(C)C=CC1CO1 + ammonia (N) → CN(C)C=CN + ethylene oxide (C1CO1)
Broken: C-C in CN(C)C=CC1CO1 458, N-H in ammonia (N) 449
Formed: C-N in CN(C)C=CN 418, C-H in ethylene oxide (C1CO1) 435
ΔH = 907 - 853 = 54 kJ/mol

CN(C)C=CCCl + bromine (BrBr) → CN(C)C=CBr + ClCBr
Broken: C-C in CN(C)C=CCCl 423, Br-Br in bromine (BrBr) 192
Formed: C-Br in CN(C)C=CBr 337, C-Br in ClCBr 270
ΔH = 615 - 607 = 8 kJ/mol

CN(C)C=CF + hydrogen ([H][H]) → hydrogen fluoride (F) + C=CN(C)C
Broken: F-C in CN(C)C=CF 506, H-H in hydrogen ([H][H]) 435
Formed: F-H in hydrogen fluoride (F) 570, C-H in C=CN(C)C 471
ΔH = 941 - 1041 = -100 kJ/mol